Calculated vibrations (isolated molecules, harmonic)

**CCCCCP(=O)(O)O, C5H13O3P**

Harmonic vibrations (cm^-1): 31, 35, 57, 90, 115, 129, 213, 254, 268, 282, 331, 357, 382, 425, 479, 498, 728, 764, 776, 816, 888, 897, 923, 967, 987, 1012, 1045, 1053, 1082, 1105, 1131, 1209, 1244, 1288, 1313, 1316, 1345, 1358, 1385, 1410, 1422, 1454, 1491, 1497, 1510, 1512, 1517, 3016, 3028, 3037, 3040, 3050, 3057, 3070, 3090, 3108, 3111, 3120, 3841, 3847
Zero-point energy: 116.9 kcal/mol
Entropy at 298.15 K (vibrations below 60 cm^-1 counted as 60): 457.1 J/(mol K)
Rotational constants (GHz): 3.060, 0.553, 0.535

**CN(C)CCCCC(F)(F)F, C7H14F3N**

Harmonic vibrations (cm^-1): 32, 40, 68, 107, 148, 189, 201, 254, 277, 330, 365, 385, 397, 401, 433, 544, 549, 567, 667, 742, 811, 857, 869, 922, 990, 1020, 1063, 1071, 1100, 1117, 1123, 1142, 1165, 1192, 1220, 1266, 1288, 1299, 1313, 1321, 1350, 1370, 1394, 1417, 1432, 1443, 1472, 1482, 1490, 1497, 1500, 1504, 1513, 1515, 1520, 2920, 2936, 2942, 3038, 3053, 3058, 3065, 3075, 3083, 3088, 3105, 3123, 3127, 3132
Zero-point energy: 133.7 kcal/mol
Entropy at 298.15 K (vibrations below 60 cm^-1 counted as 60): 456.6 J/(mol K)
Rotational constants (GHz): 1.946, 0.483, 0.455

**CN(C)CCCCC1CC1, C9H19N**

Harmonic vibrations (cm^-1): 38, 53, 69, 114, 148, 192, 219, 259, 280, 328, 357, 393, 400, 428, 446, 566, 734, 784, 792, 825, 841, 862, 918, 937, 958, 1004, 1020, 1047, 1068, 1073, 1075, 1105, 1115, 1127, 1139, 1145, 1183, 1203, 1208, 1228, 1257, 1286, 1307, 1313, 1327, 1336, 1387, 1396, 1418, 1430, 1442, 1470, 1472, 1481, 1490, 1494, 1498, 1502, 1512, 1513, 1519, 1520, 2912, 2930, 2937, 3011, 3026, 3035, 3056, 3058, 3072, 3076, 3082, 3085, 3120, 3129, 3138, 3143, 3149, 3224, 3237
Zero-point energy: 169.4 kcal/mol
Entropy at 298.15 K (vibrations below 60 cm^-1 counted as 60): 447.7 J/(mol K)
Rotational constants (GHz): 2.075, 0.637, 0.574

**CN(C)CCCCC=O, C7H15NO**

Harmonic vibrations (cm^-1): 64, 97, 115, 146, 206, 219, 260, 281, 327, 345, 401, 411, 431, 504, 576, 754, 767, 845, 873, 947, 986, 1006, 1050, 1073, 1089, 1112, 1117, 1132, 1180, 1192, 1237, 1246, 1300, 1316, 1319, 1352, 1384, 1397, 1420, 1424, 1443, 1470, 1474, 1487, 1493, 1500, 1503, 1513, 1517, 1520, 1772, 2927, 2940, 2942, 2949, 3024, 3038, 3042, 3064, 3078, 3080, 3083, 3087, 3096, 3127, 3130
Zero-point energy: 136.1 kcal/mol
Entropy at 298.15 K (vibrations below 60 cm^-1 counted as 60): 414.1 J/(mol K)
Rotational constants (GHz): 1.946, 1.390, 0.981

**CN(C)CCCCCN, C7H18N2**

Harmonic vibrations (cm^-1): 41, 62, 88, 124, 197, 231, 240, 262, 267, 312, 331, 356, 385, 441, 511, 588, 731, 789, 838, 846, 890, 916, 983, 1012, 1040, 1051, 1073, 1101, 1118, 1128, 1133, 1154, 1180, 1209, 1272, 1284, 1306, 1315, 1325, 1339, 1353, 1395, 1410, 1418, 1433, 1443, 1471, 1484, 1491, 1494, 1498, 1502, 1508, 1516, 1525, 1530, 1657, 2900, 2923, 2930, 2988, 3017, 3028, 3037, 3046, 3053, 3071, 3072, 3079, 3086, 3109, 3119, 3128, 3496, 3584
Zero-point energy: 159.1 kcal/mol
Entropy at 298.15 K (vibrations below 60 cm^-1 counted as 60): 434.9 J/(mol K)
Rotational constants (GHz): 2.932, 0.763, 0.673

**CN(C)CCCCS, C6H15NS**

Harmonic vibrations (cm^-1): 48, 72, 85, 177, 182, 213, 251, 261, 296, 334, 393, 405, 433, 559, 718, 725, 799, 846, 891, 927, 980, 1032, 1069, 1092, 1102, 1115, 1127, 1174, 1183, 1220, 1272, 1297, 1309, 1317, 1335, 1383, 1393, 1418, 1442, 1471, 1476, 1487, 1491, 1496, 1502, 1512, 1514, 1520, 2703, 2917, 2934, 2940, 3036, 3044, 3056, 3059, 3075, 3080, 3085, 3091, 3122, 3123, 3130
Zero-point energy: 129.7 kcal/mol
Entropy at 298.15 K (vibrations below 60 cm^-1 counted as 60): 422.4 J/(mol K)
Rotational constants (GHz): 2.876, 0.723, 0.671